# Geometry, computed (isolated molecules, Å, at the energy minimum)

## C[Si@](CCOc1ccc2snnc2c1)(CB(O)O)[C@@H](C=O)NN, C12H19BN4O4SSi

42
C12H19BN4O4SSi
C 1.7973 2.1149 0.0640
C 1.6680 0.9061 0.7138
H 2.8862 0.3066 -1.5154
N 1.4907 5.4700 1.1805
H -3.2647 -1.5498 2.1761
C 1.3551 0.8488 2.0939
H -2.8660 -1.5882 -2.6343
H 0.9336 1.9305 3.8883
O -1.2782 2.1343 -1.0842
H 2.2527 -3.2990 1.2117
C 2.0807 -0.3874 -1.2664
H 0.1222 -3.3424 -1.5973
H 1.2618 -0.1319 2.5416
H -2.0742 -0.2186 -3.4132
H -1.3248 -3.2215 -0.6239
H -0.8122 0.0971 0.5998
B 0.5244 -2.8236 0.4991
N -2.7269 -0.7878 0.4159
C 1.2978 3.2306 2.1881
C -0.3537 -2.7491 -0.8110
O 0.0971 -2.4645 1.7390
S 1.1441 4.8393 2.7354
H 2.0072 2.2037 -0.9895
H -2.7999 -1.6947 -0.0306
C -2.0274 1.2918 -0.6461
C 0.8382 -0.1588 -2.1164
C 1.6108 3.2786 0.8251
Si -0.7007 -1.0613 -1.5325
H -2.3650 -0.2279 2.2867
N -2.4183 -1.1235 1.8098
C -1.5843 -0.0589 -0.1618
H 0.5839 0.9014 -2.1825
H -1.5143 -1.8616 -3.7299
H -3.1193 1.4580 -0.5978
H -0.7981 -2.0790 1.7946
O 1.8056 -0.3143 0.1340
C 1.1682 1.9918 2.8359
O 1.7894 -3.3299 0.3717
C -1.9002 -1.1949 -2.9575
H 1.0576 -0.4935 -3.1349
N 1.7048 4.5602 0.3198
H 2.4506 -1.4015 -1.3993

Rotational constants (GHz): 0.370, 0.151, 0.144

## C[Si@](CCl)(C/C=C/c1nnc[nH]1)[C@]1(C(N)=O)N[C@H]1[N+](=O)[O-], C10H15ClN6O3Si

36
C10H15ClN6O3Si
N 2.2354 2.9854 -2.9938
H 0.9036 -2.6588 2.7401
N -2.5184 -0.9652 2.7811
C 0.5967 4.2772 -2.4414
H 1.6599 -3.6911 1.5204
H -1.1065 0.4000 -1.0406
O -0.3461 -0.2931 2.9379
H -2.7023 -0.7193 3.7376
O -1.6779 2.4123 0.2380
Si 0.5457 -1.7548 0.4834
C 0.4085 -2.6433 -1.1770
H -0.0825 -3.7675 1.7801
N -2.2980 1.3655 0.4113
H 0.9051 1.4121 0.4416
C -1.6424 0.1500 -0.1377
O -3.3532 1.2683 0.9979
H 1.3705 -3.0725 -1.4543
C 0.7756 -3.0946 1.7504
C 1.6452 2.4593 -1.9443
H -0.1171 5.0810 -2.4143
H 2.2142 -0.3774 1.5494
C 2.0494 1.2212 -1.3072
N -2.3554 -1.0745 0.0148
N 0.5984 3.2446 -1.5575
Cl -0.0948 -1.5947 -2.5468
C -1.3077 -0.6635 2.2815
H -0.3104 -3.4606 -1.1289
H -2.2064 -1.6533 -0.8061
H 2.7650 0.6390 -1.8735
H 2.8126 -0.9629 -0.0077
C 1.9516 -0.5173 0.4978
H -0.0828 3.0497 -0.8401
C -1.1146 -0.8836 0.8015
C 1.5970 0.7944 -0.1227
N 1.5666 4.1510 -3.3072
H -3.2845 -1.0625 2.1364

Rotational constants (GHz): 0.360, 0.204, 0.168

## C[Si@](CCl)(C/C=C/c1nnc[nH]1)[C@]1(C(N)=O)N[C@@H]1[N+](=O)[O-], C10H15ClN6O3Si

36
C10H15ClN6O3Si
H -2.5185 -2.5492 -1.1069
Cl -4.1456 0.4880 1.5992
N 1.1087 0.3674 1.9206
H -1.6453 0.1361 -1.9730
H -2.8855 -2.8613 0.5973
H 1.8019 3.1081 0.2242
O 1.9181 1.2004 1.5493
C 0.6162 1.4263 -1.7609
N 0.9969 -3.4843 -0.3335
H -1.9299 1.0122 2.1693
H -2.3946 -0.5794 2.7584
H -0.0760 -1.6765 2.6474
O 0.0008 -1.9879 -1.7254
C -1.6288 0.6407 -1.0068
N 2.6889 2.3153 -2.6962
H 2.1728 -1.1098 0.8718
N 0.4774 -2.0421 1.8761
C -0.4099 1.5000 -0.9030
C -2.4173 0.0828 1.8953
Si -1.7493 -0.6891 0.3056
H 3.9352 4.3182 -0.5291
H 1.2352 -4.0986 -1.0900
N 2.1965 3.0648 -0.6979
C -2.8619 -2.0946 -0.1792
O 0.2619 0.5371 2.7848
C 1.1808 -0.9518 1.2666
H -2.5355 1.2479 -0.9246
N 3.6755 3.2004 -2.3121
H 0.5812 0.7318 -2.5902
C 1.8144 2.2418 -1.7176
C -0.0328 -1.4925 0.5893
H 1.1422 -3.7545 0.6230
C 3.3634 3.6229 -1.1170
C 0.3210 -2.3526 -0.6079
H -0.3782 2.2166 -0.0857
H -3.8800 -1.7346 -0.3211

Rotational constants (GHz): 0.365, 0.181, 0.166

## C[Si@](CCl)(C/C=C\c1nnc[nH]1)[C@]1(C(N)=O)N[C@H]1[N+](=O)[O-], C10H15ClN6O3Si

36
C10H15ClN6O3Si
Cl -0.4439 3.8432 0.4399
C -0.9289 -0.1257 -2.3740
O 0.0928 -0.6438 -2.8057
H 1.8467 -1.8657 -1.3352
H 0.8673 -3.1659 0.3623
Si 0.8287 1.3166 -0.7023
O -2.0745 -2.1198 0.7900
C 1.7049 -1.3974 -0.3716
H 0.2645 1.9421 1.6722
H 2.4470 0.2489 0.7620
N 0.2898 -0.4649 3.6631
C -0.8805 0.5558 -1.0294
H 1.6134 2.8813 1.0588
H 0.2240 -3.5084 2.8316
H -2.1683 -0.5603 -3.9051
C 0.0584 -1.7145 3.9588
H 1.4552 1.6821 -3.0473
N -2.4435 -1.2216 0.0440
N 0.3569 -2.5162 2.9033
H 0.5843 3.0871 -2.4079
H -1.2317 0.1061 1.1330
N -2.0839 -0.0379 -3.0522
C 0.7819 -1.6788 1.9153
H -2.0144 2.0200 -0.0591
O -3.3686 -1.2932 -0.7421
H -0.3126 -2.0767 4.9004
C 0.6481 2.4527 0.7929
C 1.1322 -2.1412 0.5873
C 2.1357 0.0241 -0.2597
N 0.7508 -0.4385 2.3598
N -2.1545 1.1557 -0.5735
H -2.9066 0.2644 -2.5588
H 2.9784 0.1978 -0.9320
C -1.6552 0.0344 0.1415
H 2.2764 2.8324 -1.9828
C 1.3296 2.3259 -2.1776

Rotational constants (GHz): 0.325, 0.249, 0.207

## C[Si@](CCl)(C/C=C\c1nnc[nH]1)[C@]1(C(N)=O)N[C@@H]1[N+](=O)[O-], C10H15ClN6O3Si

36
C10H15ClN6O3Si
C -2.3414 1.9258 0.3486
H -2.1927 -1.2850 1.3499
C 2.4255 -0.2827 -0.5129
Cl 0.0326 1.5603 3.2770
N 0.4551 -3.5014 -0.2060
C -1.6975 -0.4817 0.8043
N 0.5498 -1.4792 -1.6605
Si 0.1564 -0.5917 1.1910
O 1.0348 -4.5211 0.1163
N -1.7984 3.0583 -1.7987
H 1.6039 -1.8715 2.6956
H 3.3222 1.0541 -1.7268
H -0.7894 3.4598 -3.6576
H 0.1008 -1.4116 3.4993
H 1.7462 0.5371 -2.2615
N 2.5366 0.4349 -1.6433
O 3.2603 -0.3125 0.3791
H 0.5942 1.8828 1.0076
H 1.8820 1.0577 1.9042
C 0.8115 1.0939 1.7222
C -0.8929 2.8358 -2.7884
H 0.1149 -2.7786 2.3815
H -2.8821 2.8021 0.6806
C -1.6075 2.0519 -0.8945
H 2.1682 -2.8946 -1.2706
O -0.7283 -3.2586 0.0046
N -0.1829 1.7738 -2.5236
H -1.7963 -0.6954 -0.2607
C -2.3505 0.8208 1.1125
H -0.4518 -1.6072 -1.5483
C 1.2520 -2.4688 -0.8927
C 1.1450 -1.0752 -0.3763
H -2.4790 3.7944 -1.7486
C 0.5238 -1.7862 2.5668
N -0.6349 1.2743 -1.3187
H -2.8899 0.8854 2.0485

Rotational constants (GHz): 0.335, 0.237, 0.199

## C[Si@](CCl)(COC(F)(F)F)N1CCOCC[C@H]1C(=O)O, C10H17ClF3NO4Si

37
C10H17ClF3NO4Si
C -1.1364 1.0555 1.7785
H -2.9850 -3.0914 -0.8160
C 1.4447 -1.0929 0.4795
H 0.6169 -3.2276 -1.3064
C 0.4785 -2.3404 -1.9263
C -2.0743 2.5810 3.3051
Cl -0.4626 1.9517 -2.7130
C -1.2986 1.7960 -1.1319
O -2.2656 -2.7075 -1.3334
Si -0.1338 1.1166 0.1757
H 3.0008 -0.1230 -0.6202
N 0.3918 -0.4453 -0.2991
F -1.4888 2.0045 4.3611
H 1.1443 -2.1006 0.7768
C -1.5315 -1.9665 -0.4808
F -2.1936 3.8746 3.5541
O -1.7994 -1.8616 0.6880
H -2.1813 1.1797 -1.2935
H 2.2127 -2.4099 -3.1861
C 1.2948 2.2713 0.4238
H -0.0744 -2.6574 -2.8097
O -1.3690 2.4315 2.1802
H -0.5919 0.5340 2.5682
H 0.9345 3.2228 0.8157
F -3.3031 2.0584 3.2183
H -0.8178 -0.6505 -1.9583
C 1.8602 -1.8394 -2.3293
H 1.5985 -0.5371 1.4087
C 2.7780 -1.1325 -0.2544
H -2.0892 0.5445 1.6423
C -0.3693 -1.2859 -1.1905
H 1.8247 -0.7803 -2.6073
H 2.0197 1.8758 1.1360
H -1.6364 2.7919 -0.8504
H 3.5665 -1.4385 0.4328
O 2.8280 -2.0560 -1.3183
H 1.8075 2.4546 -0.5201

Rotational constants (GHz): 0.403, 0.162, 0.155